Effects of one substituent (calculated, isolated molecules, 298.15 K, from a machine-learned potential, ±2 kJ/mol)

**Bond dissociation enthalpy**

substituent      molecule               product                           bond dissociation enthalpy (kJ/mol)
ethynyl          C#CCCCOS(=O)(=O)O      C#C[CH2] + [CH2]COS(=O)(=O)O      337.5
mercapto         O=S(=O)(O)OCCCS        [CH2]COS(=O)(=O)O + [CH2]S        356.1
H                CCCOS(=O)(=O)O         [CH3] + [CH2]COS(=O)(=O)O         381.9
methoxycarbonyl  COC(=O)CCCOS(=O)(=O)O  [CH2]C(=O)OC + [CH2]COS(=O)(=O)O  392.0
hydroxymethyl    O=S(=O)(O)OCCCCO       [CH2]COS(=O)(=O)O + [CH2]CO       399.2

substituent        molecule     product              bond dissociation enthalpy (kJ/mol)
dimethylphosphino  C#CBCP(C)C   C#C[B]CP(C)C + [H]   419.7
H                  C#CBC        C#C[B]C + [H]        421.4
acetyl             C#CBCC(C)=O  C#C[B]CC(C)=O + [H]  421.5
allyl              C#CBCCC=C    C#C[B]CCC=C + [H]    423.0
cyano              C#CBCC#N     C#C[B]CC#N + [H]     430.0

**Proton affinity**

substituent    molecule            product                 proton affinity (kJ/mol)
fluoro         C#CCCC(=O)F         C#CCCC(=[OH+])F         760.2
bromo          C#CCCC(=O)Br        C#CCCC(=[OH+])Br        772.8
hydroxy        C#CCCC(=O)O         C#CCCC(O)=[OH+]         824.4
hydroxymethyl  C#CCCC(=O)CO        C#CCCC(=[OH+])CO        832.8
phenyl         C#CCCC(=O)c1ccccc1  C#CCCC(=[OH+])c1ccccc1  878.1